Computed binding of pairs of molecules (gas phase, best geometry found, against the relaxed molecules far apart, ±0.4 kJ/mol):

pair	binding energy (kJ/mol)	closest contact
C/N=C/O with COC	34	H···O 1.75 Å
NC(=O)[C@@H]1CS1 with COC=O	36	H···O 1.96 Å
C[C@@H]1CS1 with CC(C)=O	24	H···O 2.48 Å
C/N=N/CCO with C#N	27	O···H 1.97 Å

18
C/N=C/O and COC, binding energy 34 kJ/mol
C 1.1409 2.2221 -1.7202
N 0.4092 1.3921 -0.7826
C -0.0569 1.9788 0.2358
O -0.7552 1.3627 1.1900
H 0.6583 2.1819 -2.6959
H 1.2063 3.2703 -1.4087
H 2.1513 1.8336 -1.8399
H 0.0602 3.0439 0.4412
H -0.8259 0.4105 0.9625
C -0.5917 -1.8001 -0.5263
O -0.9646 -1.3235 0.7547
C -0.3488 -2.0684 1.7853
H -1.0518 -1.1480 -1.2602
H 0.4918 -1.7591 -0.6523
H -0.9399 -2.8271 -0.6598
H -0.6806 -1.6524 2.7318
H 0.7400 -1.9983 1.7176
H -0.6427 -3.1189 1.7270

19
NC(=O)[C@@H]1CS1 and COC=O, binding energy 36 kJ/mol
N -1.0790 -0.8286 0.2138
C -0.2818 -0.8919 1.2930
O 0.7197 -0.2078 1.4531
C -0.6233 -1.9286 2.3303
C -0.6528 -3.3585 1.9263
S -2.2705 -2.6847 2.3724
H -1.9588 -1.3136 0.2292
H -0.8736 -0.1409 -0.5011
H -0.1986 -1.6970 3.2960
H -0.2481 -4.0841 2.6161
H -0.5219 -3.5776 0.8762
C 1.1581 3.2819 -2.7554
O 1.6124 2.7473 -1.5039
C 0.8795 1.7492 -1.0254
O -0.1005 1.3001 -1.5735
H 1.1616 2.5072 -3.5170
H 0.1515 3.6767 -2.6510
H 1.8574 4.0705 -3.0045
H 1.2688 1.3805 -0.0743

20
C[C@@H]1CS1 and CC(C)=O, binding energy 24 kJ/mol
C -3.0855 -0.6198 0.8959
C -1.7278 -0.1524 0.4548
C -1.6039 0.8252 -0.6435
S -1.0560 -0.8517 -1.0906
H -3.4988 0.0786 1.6255
H -3.7616 -0.6801 0.0447
H -3.0295 -1.6030 1.3591
H -0.9722 -0.0669 1.2255
H -0.8123 1.5579 -0.5776
H -2.5132 1.1412 -1.1364
C 2.2864 -0.9918 0.5569
C 1.8572 0.3984 0.1714
C 2.2981 0.8863 -1.1827
O 1.2003 1.0950 0.9177
H 1.7635 -1.3080 1.4540
H 2.0920 -1.6876 -0.2575
H 3.3613 -0.9918 0.7456
H 3.3612 0.6977 -1.3319
H 2.0869 1.9462 -1.2868
H 1.7541 0.3266 -1.9442